Deprotonation enthalpies, calculated (isolated molecules, 298.15 K, ±1.9 kJ/mol)

**NC(=O)C1C=CCOO1**

ion formed	atom	deprotonation enthalpy (kJ/mol)
[NH-]C(=O)C1C=CCOO1	N	1494

**NCC1C=CCOO1**

ion formed	atom	deprotonation enthalpy (kJ/mol)
[NH-]CC1C=CCOO1	N	1623

**OC1C=CCOO1**

ion formed	atom	deprotonation enthalpy (kJ/mol)
[O-]C1C=CCOO1	O	1508

**SC1C=CCOO1**

ion formed	atom	deprotonation enthalpy (kJ/mol)
[S-]C1C=CCOO1	S	1435